**Reaction energies (calculated, isolated molecules, 298.15 K, from a machine-learned potential, ±3 kJ/mol)**

reaction: heat of reaction (kJ/mol) | Gibbs energy of reaction (kJ/mol)
- Nc1[nH]c(F)cc1[N+](=O)[O-] + water (O) ⇌ Nc1ccc(F)[nH]1 + nitric acid (O[N+](=O)[O-]): 144.4 | 134.8
- Nc1[nH]c(F)cc1Cl + hydrogen chloride (Cl) ⇌ Nc1ccc(F)[nH]1 + chlorine (ClCl): 116.6 | 115.1
- Nc1cc([N+](=O)[O-])c(F)[nH]1 + water (O) ⇌ Nc1ccc(F)[nH]1 + nitric acid (O[N+](=O)[O-]): 115.9 | 111.0
- Nc1cc(Cl)c(F)[nH]1 + hydrogen chloride (Cl) ⇌ Nc1ccc(F)[nH]1 + chlorine (ClCl): 106.1 | 105.4
- O=C(O)c1cc(Cl)c(C(=O)O)[nH]1 + hydrogen chloride (Cl) ⇌ O=C(O)c1ccc(C(=O)O)[nH]1 + chlorine (ClCl): 103.2 | 103.0
- CNC(=O)c1ccc(C(=O)O)[nH]1 + water (O) ⇌ O=C(O)c1ccc(C(=O)O)[nH]1 + methylamine (CN): 30.2 | 30.9
- Cc1ccc(C(=O)O)[nH]1 + formic acid (O=CO) ⇌ O=C(O)c1ccc(C(=O)O)[nH]1 + methane (C): -41.4 | -29.1
- O=C(O)c1cc([N+](=O)[O-])c(C(=O)O)[nH]1 + water (O) ⇌ O=C(O)c1ccc(C(=O)O)[nH]1 + nitric acid (O[N+](=O)[O-]): 109.3 | 102.6
- O=C(O)c1ccc[nH]1 + carbon dioxide (O=C=O) ⇌ O=C(O)c1ccc(C(=O)O)[nH]1: 6.3 | 52.7
- COC(=O)c1ccc(C(=O)O)[nH]1 + water (O) ⇌ O=C(O)c1ccc(C(=O)O)[nH]1 + methanol (CO): 21.3 | 18.4
- O=C(O)c1[nH]c(O)cc1Cl + hydrogen chloride (Cl) ⇌ O=C(O)c1ccc(O)[nH]1 + chlorine (ClCl): 106.4 | 104.3
- CNC(=O)c1ccc(O)[nH]1 + water (O) ⇌ O=C(O)c1ccc(O)[nH]1 + methylamine (CN): 25.5 | 25.2
- O=C(O)c1[nH]c(O)cc1[N+](=O)[O-] + water (O) ⇌ O=C(O)c1ccc(O)[nH]1 + nitric acid (O[N+](=O)[O-]): 116.9 | 107.9
- Oc1ccc[nH]1 + carbon dioxide (O=C=O) ⇌ O=C(O)c1ccc(O)[nH]1: -4.0 | 41.7
- O=C(O)c1cc([N+](=O)[O-])c(O)[nH]1 + water (O) ⇌ O=C(O)c1ccc(O)[nH]1 + nitric acid (O[N+](=O)[O-]): 150.1 | 141.1
- COC(=O)c1ccc(O)[nH]1 + water (O) ⇌ O=C(O)c1ccc(O)[nH]1 + methanol (CO): 19.2 | 14.8
- Cc1ccc(O)[nH]1 + formic acid (O=CO) ⇌ O=C(O)c1ccc(O)[nH]1 + methane (C): -60.1 | -48.9
- O=C(O)c1cc(Cl)c(O)[nH]1 + hydrogen chloride (Cl) ⇌ O=C(O)c1ccc(O)[nH]1 + chlorine (ClCl): 115.0 | 112.9
- COC(=O)c1ccc([N+](=O)[O-])[nH]1 + water (O) ⇌ O=C(O)c1ccc([N+](=O)[O-])[nH]1 + methanol (CO): 22.3 | 17.7
- O=C(O)c1cc(Cl)c([N+](=O)[O-])[nH]1 + hydrogen chloride (Cl) ⇌ O=C(O)c1ccc([N+](=O)[O-])[nH]1 + chlorine (ClCl): 96.9 | 95.2
- Cc1ccc([N+](=O)[O-])[nH]1 + formic acid (O=CO) ⇌ O=C(O)c1ccc([N+](=O)[O-])[nH]1 + methane (C): -36.8 | -26.4
- O=C(O)c1[nH]c([N+](=O)[O-])cc1Cl + hydrogen chloride (Cl) ⇌ O=C(O)c1ccc([N+](=O)[O-])[nH]1 + chlorine (ClCl): 100.6 | 98.5
- O=[N+]([O-])c1ccc[nH]1 + carbon dioxide (O=C=O) ⇌ O=C(O)c1ccc([N+](=O)[O-])[nH]1: 14.5 | 58.9
- Nc1ccc(C(=O)O)[nH]1 + 2 water (O) ⇌ O=C(O)c1ccc([N+](=O)[O-])[nH]1 + 3 hydrogen ([H][H]): 461.1 | 449.1
- CNC(=O)c1ccc([N+](=O)[O-])[nH]1 + water (O) ⇌ O=C(O)c1ccc([N+](=O)[O-])[nH]1 + methylamine (CN): 32.1 | 30.9
- O=C(O)c1cc([N+](=O)[O-])c([N+](=O)[O-])[nH]1 + water (O) ⇌ O=C(O)c1ccc([N+](=O)[O-])[nH]1 + nitric acid (O[N+](=O)[O-]): 74.0 | 68.9